Relaxed molecules, computed positions (Å). Atoms in the order of the SMILES, hydrogens last

**C/N=C\CBr**

atom  x (Å)   y (Å)   z (Å)
C1    0.293   1.465   0.545
N2    1.200   0.477   -0.009
C3    0.774   -0.671  -0.342
C4    -0.613  -1.220  -0.195
Br5   -1.637  -0.875  -1.821
H6    0.563   1.635   1.587
H7    -0.767  1.216   0.482
H8    0.457   2.400   0.013
H9    1.497   -1.348  -0.789
H10   -1.176  -0.776  0.616
H11   -0.593  -2.299  -0.087

**CC(=O)Nc1ccc(OC(F)(F)F)cc1**

atom  x (Å)   y (Å)   z (Å)
C1    -1.229  0.264   4.266
C2    -0.880  -0.452  2.984
O3    -0.951  -1.660  2.873
N4    -0.510  0.387   1.965
C5    -0.165  0.058   0.642
C6    -0.119  -1.252  0.162
C7    0.239   -1.481  -1.159
C8    0.547   -0.425  -2.001
O9    0.888   -0.806  -3.297
C10   1.219   0.120   -4.211
F11   1.501   -0.512  -5.334
F12   2.286   0.839   -3.856
F13   0.229   0.982   -4.454
C14   0.503   0.882   -1.541
C15   0.147   1.109   -0.219
H16   -1.121  -0.435  5.090
H17   -2.267  0.590   4.223
H18   -0.600  1.135   4.440
H19   -0.487  1.367   2.185
H20   -0.359  -2.072  0.815
H21   0.280   -2.488  -1.546
H22   0.738   1.719   -2.177
H23   0.113   2.129   0.145

**CP(C)[C@@H]1C(=O)OC[C@H]1CF**

atom  x (Å)   y (Å)   z (Å)
C1    0.845   2.770   -0.053
P2    1.078   1.139   0.747
C3    -0.293  1.216   1.968
C4    0.351   0.023   -0.563
C5    -1.111  0.294   -0.833
O6    -1.598  1.237   -1.389
O7    -1.869  -0.706  -0.319
C8    -1.050  -1.698  0.318
C9    0.380   -1.456  -0.175
C10   0.699   -2.305  -1.384
F11   0.638   -3.648  -1.045
H12   1.519   2.859   -0.905
H13   1.115   3.539   0.671
H14   -0.177  2.924   -0.391
H15   -1.255  1.464   1.516
H16   -0.375  0.277   2.513
H17   -0.040  1.991   2.692
H18   0.923   0.234   -1.468
H19   -1.431  -2.676  0.036
H20   -1.139  -1.575  1.395
H21   1.106   -1.671  0.609
H22   1.704   -2.098  -1.749
H23   -0.020  -2.133  -2.187

**CC(=O)O[C@@H]1CC[C@H](C(C)(C)C)C1=O**

atom  x (Å)   y (Å)   z (Å)
C1    0.638   2.132   -3.751
C2    0.329   1.189   -2.632
O3    -0.398  1.420   -1.696
O4    0.962   0.014   -2.791
C5    0.751   -0.940  -1.747
C6    -0.667  -1.502  -1.627
C7    -1.189  -1.097  -0.235
C8    0.064   -0.904  0.631
C9    -0.101  -0.118  1.943
C10   1.167   -0.262  2.786
C11   -1.273  -0.711  2.724
C12   -0.371  1.362   1.677
C13   1.087   -0.370  -0.359
O14   2.032   0.347   -0.149
H15   1.715   2.251   -3.841
H16   0.166   3.088   -3.558
H17   0.271   1.716   -4.688
H18   1.479   -1.718  -1.972
H19   -1.301  -1.131  -2.429
H20   -0.631  -2.588  -1.716
H21   -1.733  -0.158  -0.303
H22   -1.853  -1.852  0.176
H23   0.438   -1.907  0.891
H24   2.033   0.139   2.266
H25   1.049   0.274   3.728
H26   1.357   -1.312  3.022
H27   -2.218  -0.572  2.200
H28   -1.131  -1.781  2.895
H29   -1.355  -0.223  3.696
H30   -1.257  1.507   1.061
H31   0.471   1.832   1.173
H32   -0.533  1.876   2.626